Computed conformers of CN[C@@H]1CC[C@H](C#N)[C@@]2(O[C@@H]3CCC[C@H]3C)CC[C@@H](C#N)C[C@@H]2C1 (isolated molecules, atoms numbered as in the SMILES, hydrogens last, machine-learned potential, ±0.1 kcal/mol)

{"conformer": "1", "shape": "C1-N2-C3-C4 -155°; C6-C9-O10-C11 72°; C9-O10-C11-C12 -92°; C6 on C9 equatorial; O10 on C9 axial; C20 on C19 axial; C24 on C23 equatorial", "energy_above_the_lowest_kcal_per_mol": 0.00}
{"conformer": "2", "shape": "C1-N2-C3-C4 -64°; C6-C9-O10-C11 77°; C9-O10-C11-C12 -104°; C6 on C9 equatorial; O10 on C9 axial; C20 on C19 axial; C24 on C23 equatorial", "energy_above_the_lowest_kcal_per_mol": 0.19}
{"conformer": "3", "shape": "C1-N2-C3-C4 -58°; C6-C9-O10-C11 75°; C9-O10-C11-C12 -92°; C6 on C9 equatorial; O10 on C9 axial; C20 on C19 axial; C24 on C23 equatorial", "energy_above_the_lowest_kcal_per_mol": 1.32}
{"conformer": "4", "shape": "C1-N2-C3-C4 -57°; C6-C9-O10-C11 53°; C9-O10-C11-C12 -152°; C6 on C9 equatorial; O10 on C9 axial; C20 on C19 axial; C24 on C23 equatorial", "energy_above_the_lowest_kcal_per_mol": 1.94}
{"conformer": "5", "shape": "C1-N2-C3-C4 67°; C6-C9-O10-C11 68°; C9-O10-C11-C12 -115°; C6 on C9 equatorial; O10 on C9 axial; C20 on C19 axial; C24 on C23 equatorial", "energy_above_the_lowest_kcal_per_mol": 2.13}